A relaxed molecule: calculated positions (bohr); atoms in the order of the SMILES, hydrogens last

atom,x (bohr),y (bohr),z (bohr)
O1,-4.729,-1.920,2.088
C2,-3.390,-0.277,1.295
N3,-3.131,2.137,2.263
C4,-1.179,3.521,1.211
O5,-0.556,5.611,1.859
C6,0.056,1.912,-0.830
C7,2.786,1.262,-0.099
C8,3.128,0.440,2.636
O9,1.385,-1.447,3.408
C10,-1.765,-0.332,-1.089
O11,-0.612,-2.746,-1.341
C12,-0.506,-3.646,-3.716
F13,0.676,-2.045,-5.281
F14,-2.784,-4.066,-4.694
F15,0.759,-5.790,-3.671
H16,-4.072,2.720,3.813
H17,0.100,3.009,-2.571
H18,3.936,2.944,-0.401
H19,3.479,-0.188,-1.386
H20,5.074,-0.183,2.923
H21,2.795,2.034,3.892
H22,1.607,-2.916,2.364
H23,-3.052,-0.029,-2.673

SMILES: O=C1NC(=O)[C@@H](CCO)[C@H]1OC(F)(F)F